**Computed conformers (gas phase, atoms numbered as in the SMILES, hydrogens last, ±0.4 kJ/mol)**

CN(C)[C@@H]1CC[C@@H]2CSC[C@H]([C@H](O)c3nnn[nH]3)C[C@]21N

{"conformer": "1", "shape": "C1-N2-C4-C5 -62°; C10-C11-C12-O13 -66°; C11-C12-O13-H40 -18°; C11-C12-C14-N15 -40°; C19-C20-N21-H44 124°; hydrogen bond O13-H···N21 1.75 Å; hydrogen bond N21-H···N2 2.18 Å", "energy_above_the_lowest_kj_per_mol": 0.00}
{"conformer": "2", "shape": "C1-N2-C4-C5 -62°; C10-C11-C12-O13 168°; C11-C12-O13-H40 165°; C11-C12-C14-N15 -100°; C19-C20-N21-H44 126°; hydrogen bond N21-H···N2 2.22 Å", "energy_above_the_lowest_kj_per_mol": 33.61}
{"conformer": "3", "shape": "C1-N2-C4-C5 -61°; C10-C11-C12-O13 56°; C11-C12-O13-H40 -176°; C11-C12-C14-N15 -171°; C19-C20-N21-H44 -15°; hydrogen bond N21-H···N2 2.24 Å", "energy_above_the_lowest_kj_per_mol": 39.19}

CN(C)[C@@H]1CC[C@@H]2NCCCC[C@@H]21

{"conformer": "1", "shape": "C1-N2-C4-C5 180°", "energy_above_the_lowest_kj_per_mol": 0.00}
{"conformer": "2", "shape": "C1-N2-C4-C5 -179°", "energy_above_the_lowest_kj_per_mol": 10.22}
{"conformer": "3", "shape": "C1-N2-C4-C5 -57°", "energy_above_the_lowest_kj_per_mol": 12.22}
{"conformer": "4", "shape": "C1-N2-C4-C5 -179°", "energy_above_the_lowest_kj_per_mol": 17.70}
{"conformer": "5", "shape": "C1-N2-C4-C5 -97°", "energy_above_the_lowest_kj_per_mol": 18.56}

CN(C)[C@@H]1CC[C@@H]2NCCCC[C@H]21

{"conformer": "1", "shape": "C1-N2-C4-C5 57°", "energy_above_the_lowest_kj_per_mol": 0.00}
{"conformer": "2", "shape": "C1-N2-C4-C5 -63°", "energy_above_the_lowest_kj_per_mol": 0.74}
{"conformer": "3", "shape": "C1-N2-C4-C5 170°", "energy_above_the_lowest_kj_per_mol": 1.75}
{"conformer": "4", "shape": "C1-N2-C4-C5 175°", "energy_above_the_lowest_kj_per_mol": 3.13}

CN(C)[C@@H]1CC[C@H]2NCCCC[C@@H]12

{"conformer": "1", "shape": "C1-N2-C4-C5 -58°", "energy_above_the_lowest_kj_per_mol": 0.00}
{"conformer": "2", "shape": "C1-N2-C4-C5 -76°", "energy_above_the_lowest_kj_per_mol": 5.35}
{"conformer": "3", "shape": "C1-N2-C4-C5 -168°", "energy_above_the_lowest_kj_per_mol": 7.24}
{"conformer": "4", "shape": "C1-N2-C4-C5 -151°", "energy_above_the_lowest_kj_per_mol": 8.89}
{"conformer": "5", "shape": "C1-N2-C4-C5 48°", "energy_above_the_lowest_kj_per_mol": 11.51}

CN(C)[C@@H]1CC[C@H]2NCCCC[C@H]12

{"conformer": "1", "shape": "C1-N2-C4-C5 -164°", "energy_above_the_lowest_kj_per_mol": 0.00}
{"conformer": "2", "shape": "C1-N2-C4-C5 -68°", "energy_above_the_lowest_kj_per_mol": 0.88}
{"conformer": "3", "shape": "C1-N2-C4-C5 -67°", "energy_above_the_lowest_kj_per_mol": 3.92}
{"conformer": "4", "shape": "C1-N2-C4-C5 40°", "energy_above_the_lowest_kj_per_mol": 8.37}
{"conformer": "5", "shape": "C1-N2-C4-C5 -158°", "energy_above_the_lowest_kj_per_mol": 9.72}

CN(C)[C@@H]1CC[C@@H]2NCS[C@]21C

{"conformer": "1", "shape": "C1-N2-C4-C5 -59°", "energy_above_the_lowest_kj_per_mol": 0.00}
{"conformer": "2", "shape": "C1-N2-C4-C5 179°", "energy_above_the_lowest_kj_per_mol": 14.31}
{"conformer": "3", "shape": "C1-N2-C4-C5 -171°", "energy_above_the_lowest_kj_per_mol": 18.06}